## Computed heats of reaction (isolated molecules, 298.15 K, ±2 to 5 kJ/mol)

reaction: type; heat of reaction (kJ/mol)
COc1ccc(CC(C)OC(=O)CC(N)=O)cc1 + methane (C) → CCC(N)=O + COc1ccc(CC(C)OC=O)cc1: exchange of groups with methane; 53
COc1ccc(CC(C)OC(=O)CC(N)=O)cc1 + chlorine (ClCl) → COc1ccc(C(Cl)C(C)OC(=O)CC(N)=O)cc1 + hydrogen chloride (Cl): chlorination of a saturated carbon; -105
COc1ccc(CC(C)OC(=O)CC(N)=O)cc1 + methane (C) → CC(C)OC(=O)CC(N)=O + COc1ccc(C)cc1: exchange of groups with methane; 26
COc1ccc(CC(C)OC(=O)CC(N)=O)cc1 + water (O) → COc1ccc(CC(C)O)cc1 + NC(=O)CC(=O)O: hydrolysis of the C(=O)-O bond; 28
COc1ccc(CC(C)OC(=O)CC(N)=O)cc1 + chlorine (ClCl) → CC(Cc1ccc(OCCl)cc1)OC(=O)CC(N)=O + hydrogen chloride (Cl): chlorination of a saturated carbon; -115
COc1ccc(CC(C)OC(=O)CC(N)=O)cc1 + nitric acid (O[N+](=O)[O-]) → COc1ccc(CC(C)OC(=O)CC(N)=O)c([N+](=O)[O-])c1 + water (O): nitration of the aromatic ring with nitric acid; -110
COc1ccc(CC(C)OC(=O)CC(N)=O)cc1 + water (O) → COc1ccc(CC(C)OC(=O)CC(=O)O)cc1 + ammonia (N): hydrolysis of the C(=O)-N bond; 25
COc1ccc(CC(C)OC(=O)CC(N)=O)cc1 + nitric acid (O[N+](=O)[O-]) → COc1ccc(CC(C)OC(=O)CC(N)=O)cc1[N+](=O)[O-] + water (O): nitration of the aromatic ring with nitric acid; -92
C=C(O)CC(N)=O + water (O) → NC(=O)CC(O)CO: addition of water to the C=C bond; -28
C=C(O)CC(N)=O + methane (C) → vinyl alcohol (C=CO) + CCC(N)=O: exchange of groups with methane; 39
C=C(O)CC(N)=O + hydrogen bromide (Br) → CC(O)(Br)CC(N)=O: addition of hydrogen bromide to the C=C bond; -83
C=C(O)CC(N)=O + hydrogen chloride (Cl) → CC(O)(Cl)CC(N)=O: addition of hydrogen chloride to the C=C bond; -77
C=C(O)CC(N)=O + water (O) → C=C(O)CC(=O)O + ammonia (N): hydrolysis of the C(=O)-N bond; 11
C=C(O)CC(N)=O + hydrogen ([H][H]) → CC(O)CC(N)=O: hydrogenation of the C=C bond; -111
C=C(O)CC(N)=O + 1,3-butadiene (C=CC=C) → NC(=O)CC1(O)CC=CCC1: Diels-Alder reaction with 1,3-butadiene; -160
C=C(O)CC(N)=O + chlorine (ClCl) → C=C(O)C(Cl)C(N)=O + hydrogen chloride (Cl): chlorination of a saturated carbon; -103
CC(=O)OCNS(=O)(=O)c1cccc(C2CC2)c1 + hydrogen ([H][H]) → CC(=O)OCNS(=O)(=O)c1cccc(C(C)C)c1: opening of the three-membered ring with hydrogen; -155
CC(=O)OCNS(=O)(=O)c1cccc(C2CC2)c1 + chlorine (ClCl) → O=C(CCl)OCNS(=O)(=O)c1cccc(C2CC2)c1 + hydrogen chloride (Cl): chlorination of a saturated carbon; -95
CC(=O)OCNS(=O)(=O)c1cccc(C2CC2)c1 + hydrogen ([H][H]) → CCCc1cccc(S(=O)(=O)NCOC(C)=O)c1: opening of the three-membered ring with hydrogen; -134
CC(=O)OCNS(=O)(=O)c1cccc(C2CC2)c1 + chlorine (ClCl) → CC(=O)OCNS(=O)(=O)c1cc(Cl)cc(C2CC2)c1 + hydrogen chloride (Cl): chlorination of the aromatic ring; -116
CC(=O)OCNS(=O)(=O)c1cccc(C2CC2)c1 + methane (C) → ethane (CC) + O=COCNS(=O)(=O)c1cccc(C2CC2)c1: exchange of groups with methane; 53
CC(=O)OCNS(=O)(=O)c1cccc(C2CC2)c1 + chlorine (ClCl) → CC(=O)OC(Cl)NS(=O)(=O)c1cccc(C2CC2)c1 + hydrogen chloride (Cl): chlorination of a saturated carbon; -112
CC(=O)OCNS(=O)(=O)c1cccc(C2CC2)c1 + nitric acid (O[N+](=O)[O-]) → CC(=O)OCNS(=O)(=O)c1cc(C2CC2)ccc1[N+](=O)[O-] + water (O): nitration of the aromatic ring with nitric acid; -96
CC(=O)OCNS(=O)(=O)c1cccc(C2CC2)c1 + chlorine (ClCl) → CC(=O)OCNS(=O)(=O)c1cccc(C2CC2)c1Cl + hydrogen chloride (Cl): chlorination of the aromatic ring; -108
C=Cc1ccc(C(C)(C)C)o1 + hydrogen chloride (Cl) → CC(Cl)c1ccc(C(C)(C)C)o1: addition of hydrogen chloride to the C=C bond; -52
C=Cc1ccc(C(C)(C)C)o1 + hydrogen bromide (Br) → CC(C)(C)c1ccc(CCBr)o1: addition of hydrogen bromide to the C=C bond; -57
C=Cc1ccc(C(C)(C)C)o1 + methane (C) → C=Cc1ccc(C(C)C)o1 + ethane (CC): exchange of groups with methane; 23
C=Cc1ccc(C(C)(C)C)o1 + hydrogen ([H][H]) → CCc1ccc(C(C)(C)C)o1: hydrogenation of the C=C bond; -113
C=Cc1ccc(C(C)(C)C)o1 + methane (C) → ethylene (C=C) + Cc1ccc(C(C)(C)C)o1: exchange of groups with methane; 33
C=Cc1ccc(C(C)(C)C)o1 + water (O) → CC(C)(C)c1ccc(CCO)o1: addition of water to the C=C bond; -27
C=Cc1ccc(C(C)(C)C)o1 + chlorine (ClCl) → C=Cc1ccc(C(C)(C)CCl)o1 + hydrogen chloride (Cl): chlorination of a saturated carbon; -118
C=Cc1ccc(C(C)(C)C)o1 + hydrogen chloride (Cl) → CC(C)(C)c1ccc(CCCl)o1: addition of hydrogen chloride to the C=C bond; -48
NC(=S)CB(O)O + chlorine (ClCl) → NC(=S)C(Cl)B(O)O + hydrogen chloride (Cl): chlorination of a saturated carbon; -110
NC(=S)CB(O)O + methane (C) → CCB(O)O + NC=S: exchange of groups with methane; 59
[SiH3]N1C=CC=CC1 + chlorine (ClCl) → [SiH3]N1C=CC=CC1Cl + hydrogen chloride (Cl): chlorination of a saturated carbon; -158
[SiH3]N1C=CC=CC1 + bromine (BrBr) → [SiH3]N1C=CC(Br)C(Br)C1: addition of bromine to the C=C bond; -124
[SiH3]N1C=CC=CC1 + hydrogen chloride (Cl) → [SiH3]N1C=CCC(Cl)C1: addition of hydrogen chloride to the C=C bond; -58
[SiH3]N1C=CC=CC1 + hydrogen ([H][H]) → [SiH3]N1CC=CCC1: hydrogenation of the C=C bond; -86
[SiH3]N1C=CC=CC1 + water (O) → OC1C=CN([SiH3])CC1: addition of water to the C=C bond; -40
[SiH3]N1C=CC=CC1 + hydrogen ([H][H]) → [SiH3]N1C=CCCC1: hydrogenation of the C=C bond; -111
[SiH3]N1C=CC=CC1 + ethylene (C=C) → [SiH3]N1CC2C=CC1CC2: Diels-Alder reaction with ethylene; -113
[SiH3]N1C=CC=CC1 + bromine (BrBr) → [SiH3]N1CC=CC(Br)C1Br: addition of bromine to the C=C bond; -112
CNc1cnccc1NC(=O)c1cnccn1 + chlorine (ClCl) → O=C(Nc1ccncc1NCCl)c1cnccn1 + hydrogen chloride (Cl): chlorination of a saturated carbon; -128
CNc1cnccc1NC(=O)c1cnccn1 + nitric acid (O[N+](=O)[O-]) → CNc1cnc([N+](=O)[O-])cc1NC(=O)c1cnccn1 + water (O): nitration of the aromatic ring with nitric acid; -128
CNc1cnccc1NC(=O)c1cnccn1 + water (O) → CNc1cnccc1N + O=C(O)c1cnccn1: hydrolysis of the C(=O)-N bond; 21
CNc1cnccc1NC(=O)c1cnccn1 + chlorine (ClCl) → CNc1cnc(Cl)cc1NC(=O)c1cnccn1 + hydrogen chloride (Cl): chlorination of the aromatic ring; -125
CNc1cnccc1NC(=O)c1cnccn1 + chlorine (ClCl) → CNc1cnccc1NC(=O)c1nccnc1Cl + hydrogen chloride (Cl): chlorination of the aromatic ring; -98
CNc1cnccc1NC(=O)c1cnccn1 + nitric acid (O[N+](=O)[O-]) → CNc1cncc([N+](=O)[O-])c1NC(=O)c1cnccn1 + water (O): nitration of the aromatic ring with nitric acid; -115
NC(=O)C1CCN(C2CC2)CC1 + chlorine (ClCl) → NC(=O)C1CCN(C2CC2)CC1Cl + hydrogen chloride (Cl): chlorination of a saturated carbon; -126
NC(=O)C1CCN(C2CC2)CC1 + hydrogen ([H][H]) → CCCN1CCC(C(N)=O)CC1: opening of the three-membered ring with hydrogen; -143
NC(=O)C1CCN(C2CC2)CC1 + chlorine (ClCl) → NC(=O)C1CCN(C2CC2)C(Cl)C1 + hydrogen chloride (Cl): chlorination of a saturated carbon; -155
NC(=O)C1CCN(C2CC2)CC1 + water (O) → ammonia (N) + O=C(O)C1CCN(C2CC2)CC1: hydrolysis of the C(=O)-N bond; 2
NC(=O)C1CCN(C2CC2)CC1 + methane (C) → CC1CCN(C2CC2)CC1 + formamide (NC=O): exchange of groups with methane; 32
NC(=O)C1CCN(C2CC2)CC1 + hydrogen ([H][H]) → CC(C)N1CCC(C(N)=O)CC1: opening of the three-membered ring with hydrogen; -146